Calculated acidities of O=CCC(N=O)c1ccc([N+](=O)[O-])cc1 (isolated molecules, 298.15 K, ±0.6 kcal/mol)

| ion formed | atom | deprotonation enthalpy (kcal/mol) |
| --- | --- | --- |
| O=C[CH-]C(N=O)c1ccc([N+](=O)[O-])cc1 | C | 340.0 |